Calculated geometry (isolated molecules, Å, at the energy minimum):

**CCNS(=O)(=O)c1cnnc(C(C)(C)C)n1, C9H16N4O2S**

Rotational constants (GHz): 0.720, 0.335, 0.279

32
CCNS(=O)(=O)c1cnnc(C(C)(C)C)n1
N 2.6709 -0.2446 -0.0306
H -2.1034 -2.5781 -1.7744
N 2.7802 -1.5686 -0.1552
H 0.1862 3.3538 -0.4254
C 0.2981 2.2737 -0.5187
H 0.5627 2.0481 -1.5524
H 3.5022 2.1445 0.7813
O -1.1116 -2.7386 2.1848
H 1.8192 -3.3877 -0.0501
H 0.0327 1.6318 2.1385
O -0.7958 -3.9017 0.0012
S -0.9525 -2.7137 0.7712
H 3.0222 2.2640 -0.9043
C 0.9757 2.1126 1.8838
N -2.1860 -1.8655 0.1628
C 1.7122 -2.3204 0.0693
C -3.5851 -1.0157 -1.6376
H 1.7363 1.7788 2.5900
H -4.3929 -1.6866 -1.3544
N 0.3784 -0.4270 0.5557
C -2.2417 -1.6189 -1.2818
C 0.5034 -1.7284 0.4349
H -0.6593 1.8063 -0.2931
C 1.3867 1.7881 0.4438
C 2.7071 2.4744 0.1160
C 1.4976 0.2847 0.3135
H -1.4322 -0.9526 -1.5938
H -3.6393 -0.8335 -2.7089
H 2.5818 3.5515 0.2277
H -3.7319 -0.0633 -1.1281
H -2.3804 -1.0579 0.7410
H 0.8583 3.1906 1.9934

**CCNS(=O)(=O)c1nnno1, C3H6N4O3S**

Rotational constants (GHz): 1.633, 0.743, 0.590

17
CCNS(=O)(=O)c1nnno1
N -1.2666 3.1461 -0.7753
O 2.2612 0.5101 0.3113
O 0.8847 2.9835 -0.8633
H -0.2384 -1.1085 -1.1981
S 1.3642 0.3249 -0.7702
C -0.7772 -2.3899 1.1051
H -1.2327 -2.4844 2.0886
H -1.0411 -0.2476 1.0466
C -0.2457 -0.9835 0.9216
N -0.9557 1.7983 -0.7180
O 1.7849 0.1672 -2.1146
H 0.0238 -3.1204 1.0184
H 0.5426 -0.7695 1.6384
C 0.3379 1.7900 -0.7777
N 0.3505 -0.8577 -0.4157
N -0.2526 3.8611 -0.8584
H -1.5398 -2.6198 0.3615